Electron affinities of radicals (calculated, isolated molecules, 298.15 K, ±1.8 kJ/mol)

| radical | anion | electron affinity (kJ/mol) |
| --- | --- | --- |
| O=C1[CH]CC1Br | O=C1[CH-]CC1Br | 228 |
| O=C1CC[C]1Br | O=C1CC[C-]1Br | 208 |